Deprotonation enthalpies (calculated, gas phase, 298.15 K, ±0.019 eV)

**O=C(O)COCCl**

| ion formed | atom | deprotonation enthalpy (eV) |
| --- | --- | --- |
| O=C([O-])COCCl | O | 14.435 |
| O=C(O)[CH-]OCCl | C | 15.602 |

**O=C(O)COCF**

| ion formed | atom | deprotonation enthalpy (eV) |
| --- | --- | --- |
| O=C([O-])COCF | O | 14.530 |
| O=C(O)[CH-]OCF | C | 15.724 |

**O=C(O)COCO**

| ion formed | atom | deprotonation enthalpy (eV) |
| --- | --- | --- |
| O=C([O-])COCO | O | 14.285 |
| O=C(O)COC[O-] | O | 15.089 |
| O=C(O)[CH-]OCO | C | 15.479 |

**O=CCOCC(F)(F)F**

| ion formed | atom | deprotonation enthalpy (eV) |
| --- | --- | --- |
| O=C[CH-]OCC(F)(F)F | C | 15.254 |

**O=CCOCF**

| ion formed | atom | deprotonation enthalpy (eV) |
| --- | --- | --- |
| O=C[CH-]OCF | C | 15.423 |

**O=CCOCO**

| ion formed | atom | deprotonation enthalpy (eV) |
| --- | --- | --- |
| O=C[CH-]OCO | C | 15.070 |
| O=CCOC[O-] | O | 15.399 |

**O=[N+]([O-])COCBr**

| ion formed | atom | deprotonation enthalpy (eV) |
| --- | --- | --- |
| O=[N+]([O-])[CH-]OCBr | C | 15.077 |

**O=[N+]([O-])COCCO**

| ion formed | atom | deprotonation enthalpy (eV) |
| --- | --- | --- |
| O=[N+]([O-])[CH-]OCCO | C | 15.009 |
| O=[N+]([O-])COCC[O-] | O | 15.564 |

**O=[N+]([O-])COCCl**

| ion formed | atom | deprotonation enthalpy (eV) |
| --- | --- | --- |
| O=[N+]([O-])[CH-]OCCl | C | 15.134 |

**O=[N+]([O-])COCF**

| ion formed | atom | deprotonation enthalpy (eV) |
| --- | --- | --- |
| O=[N+]([O-])[CH-]OCF | C | 15.219 |

**O=[N+]([O-])COCc1ccccc1**

| ion formed | atom | deprotonation enthalpy (eV) |
| --- | --- | --- |
| O=[N+]([O-])[CH-]OCc1ccccc1 | C | 15.326 |

**O=[N+]([O-])c1ccc(COCO)cc1**

| ion formed | atom | deprotonation enthalpy (eV) |
| --- | --- | --- |
| O=[N+]([O-])c1ccc(COC[O-])cc1 | O | 15.325 |